Geometry and vibrations (calculated, gas phase, Å, at the energy minimum)

**NC[C@@H]1CC[C@H](OC(F)(F)F)C1, C7H12F3NO**

24
NC[C@@H]1CC[C@H](OC(F)(F)F)C1
H -0.2953 2.6385 -0.2490
C -0.0607 1.8018 0.4049
O 0.8308 0.7392 -1.5228
H -0.5380 -0.4777 2.1748
F 2.7763 -0.2703 -1.9313
C 1.8988 0.6700 -2.3134
H 0.2057 2.1916 1.3893
H 2.0666 1.4813 -0.0301
H -0.9678 -1.8233 -0.4991
C 1.0177 -0.3310 0.6633
H -3.0378 -1.2003 0.5810
N -2.4634 -1.8918 1.0455
H -1.9944 1.0951 1.1624
F 1.4982 0.3846 -3.5410
H -1.5747 0.5485 -0.4633
H 1.6679 -0.2738 1.5358
C 1.1048 0.9809 -0.1129
C -0.4635 -0.4852 1.0864
H 1.3653 -1.1618 0.0517
H -0.5244 -2.6255 1.0067
C -1.0788 -1.7815 0.5931
H -2.8454 -2.7941 0.7971
C -1.1732 0.7635 0.5303
F 2.5852 1.8212 -2.3594

Vibrational wavenumbers, cm⁻¹: 12, 33, 80, 126, 144, 204, 211, 262, 318, 350, 405, 424, 450, 484, 575, 614, 632, 668, 741, 792, 845, 855, 879, 898, 938, 966, 983, 1023, 1030, 1049, 1080, 1097, 1128, 1176, 1182, 1208, 1232, 1247, 1272, 1291, 1309, 1319, 1327, 1348, 1356, 1357, 1387, 1420, 1434, 1480, 1490, 1506, 1518, 1662, 2967, 3037, 3053, 3054, 3066, 3073, 3111, 3114, 3121, 3125, 3506, 3590
Zero-point energy: 123.9 kcal/mol
Entropy at 298.15 K (vibrations below 60 cm^-1 counted as 60): 446.8 J/(mol K)
Rotational constants (GHz): 1.747, 0.498, 0.461

**CC(C)(C)[C@@H]1CC[C@@H]2CCO[C@@H](C(N)=O)C[C@H]21, C14H25NO2**

42
CC(C)(C)[C@@H]1CC[C@@H]2CCO[C@@H](C(N)=O)C[C@H]21
H 0.8329 0.3939 1.8786
H -0.1065 -2.3510 -2.1001
C 0.1306 -0.0708 -0.1208
O 2.7155 -0.6302 3.3752
C 0.6847 -0.4356 -1.5091
H 1.7871 -3.6754 -0.9382
N 4.1543 -1.6388 1.9413
C -2.4625 2.8460 0.2716
H 0.0379 2.0569 0.2347
H -1.6163 -0.0485 1.9374
C -2.9844 0.5044 -0.3873
H 0.3109 2.2805 -2.0257
H -1.4236 2.0942 -2.1735
O 2.3428 -2.0712 0.1645
H -0.6199 -0.8181 0.1614
C 1.2177 -0.0235 0.9484
H -3.9636 0.5945 0.0851
C -0.5205 1.6078 -1.8087
H -1.1964 -0.3118 -2.5390
C 1.3451 -2.7391 -0.5976
H -2.6969 -0.5471 -0.3495
C -1.9194 0.9910 1.8100
H 1.6661 0.0426 -1.5956
H -3.4414 2.9383 0.7448
C 0.8528 -1.9262 -1.7883
H 1.0724 -1.9999 1.7802
H -2.5554 3.1994 -0.7548
C -1.9762 1.3970 0.3364
H -1.7711 3.5075 0.7964
C 2.9415 -1.1798 2.3126
H 4.9222 -1.5372 2.5774
H -1.2174 1.6183 2.3616
C 1.8291 -1.3754 1.2903
C -0.2667 0.2606 -2.4757
H 1.5378 -2.0527 -2.6284
H -2.9030 1.1063 2.2676
H 4.2586 -2.1062 1.0606
H 2.0136 0.6442 0.6035
H -3.0947 0.7892 -1.4339
C -0.5649 1.3095 -0.2904
H 0.5095 -2.9906 0.0614
H 0.1376 0.3473 -3.4845

Vibrational wavenumbers, cm⁻¹: 37, 42, 76, 83, 104, 134, 178, 215, 222, 248, 256, 266, 280, 282, 289, 298, 320, 356, 367, 391, 394, 437, 459, 474, 495, 508, 531, 585, 607, 634, 681, 726, 747, 793, 848, 850, 893, 906, 945, 947, 948, 957, 961, 975, 993, 1010, 1024, 1044, 1057, 1077, 1085, 1098, 1102, 1115, 1131, 1161, 1169, 1180, 1202, 1224, 1244, 1255, 1262, 1285, 1294, 1295, 1314, 1317, 1328, 1333, 1349, 1355, 1362, 1379, 1388, 1398, 1401, 1403, 1405, 1411, 1429, 1430, 1482, 1487, 1488, 1491, 1492, 1497, 1506, 1515, 1515, 1517, 1524, 1602, 1764, 3000, 3003, 3013, 3016, 3016, 3024, 3024, 3026, 3029, 3030, 3034, 3050, 3068, 3087, 3090, 3096, 3098, 3102, 3103, 3105, 3106, 3108, 3115, 3606, 3751
Zero-point energy: 238.2 kcal/mol
Entropy at 298.15 K (vibrations below 60 cm^-1 counted as 60): 547.1 J/(mol K)
Rotational constants (GHz): 0.721, 0.310, 0.248

**CC(C)(C)[C@@H]1CC[C@@H]2CCO[C@H](C(N)=O)C[C@H]21, C14H25NO2**

42
CC(C)(C)[C@@H]1CC[C@@H]2CCO[C@H](C(N)=O)C[C@H]21
C -1.4168 -1.2002 1.1833
C -2.8120 -1.3864 1.7824
C 2.0507 1.8126 -2.0280
H 1.6856 2.8068 -1.7520
O 2.6803 0.8485 2.5925
H -2.8231 -2.2459 2.4543
H 0.6671 1.3492 -3.5904
H 0.5995 -0.9385 1.9892
H -0.4861 -1.8685 3.0130
C -0.2959 0.8924 -1.7243
C -2.3296 -0.0898 -0.9800
H -3.1035 -0.5060 2.3575
C 0.9370 0.9564 -2.6061
H -3.0016 0.7668 -1.0494
N 3.4145 -0.4658 0.8964
H -1.8069 0.8712 0.8932
H 3.5895 -0.5077 -0.0905
H -1.8579 0.2111 -3.1076
H -0.7439 1.8950 -1.6895
C -1.0349 -2.4654 0.4130
H 1.3362 -0.0503 -2.7601
H -2.9560 -0.9790 -0.9520
H 2.8458 1.9430 -2.7617
C 0.6576 1.5703 0.5272
H -3.5673 -1.5541 1.0148
C 2.7970 0.6254 1.4017
H 3.9116 -1.0607 1.5331
H 0.6137 -0.4145 -0.2947
C -1.3760 -0.0794 -2.1737
C -0.0351 0.4673 -0.2717
H -0.9327 -1.0691 -2.3191
C 2.1839 1.5713 0.3728
O 2.6532 1.1788 -0.9065
C -1.4262 0.0517 0.2749
H -1.0577 -3.3243 1.0852
H 0.4584 1.4845 1.5948
H -0.0275 -2.3997 0.0009
H -1.7259 -2.6682 -0.4054
C -0.4303 -1.0146 2.3359
H 2.5688 2.5661 0.6202
H 0.2555 2.5366 0.2136
H -0.6588 -0.1171 2.9129

Vibrational wavenumbers, cm⁻¹: 34, 51, 76, 80, 106, 171, 183, 212, 239, 245, 258, 276, 290, 307, 318, 331, 347, 364, 373, 389, 397, 423, 458, 482, 507, 509, 526, 561, 592, 642, 674, 726, 762, 813, 842, 848, 885, 913, 932, 940, 945, 950, 955, 972, 985, 1015, 1020, 1041, 1048, 1056, 1089, 1099, 1105, 1112, 1140, 1153, 1160, 1176, 1203, 1220, 1239, 1255, 1267, 1270, 1288, 1295, 1311, 1320, 1324, 1333, 1342, 1349, 1358, 1372, 1379, 1399, 1401, 1402, 1409, 1416, 1418, 1430, 1476, 1486, 1487, 1490, 1496, 1501, 1506, 1515, 1516, 1519, 1525, 1601, 1767, 2974, 3008, 3018, 3019, 3020, 3024, 3025, 3027, 3029, 3033, 3044, 3053, 3067, 3088, 3089, 3095, 3098, 3102, 3105, 3106, 3108, 3115, 3121, 3597, 3739
Zero-point energy: 238.3 kcal/mol
Entropy at 298.15 K (vibrations below 60 cm^-1 counted as 60): 540.6 J/(mol K)
Rotational constants (GHz): 0.612, 0.415, 0.290

**C[C@@]1(C#N)C[C@@](C)(C(=O)O)[C@](C)(N)C1, C10H16N2O2**

30
C[C@@]1(C#N)C[C@@](C)(C(=O)O)[C@](C)(N)C1
H 2.5334 0.3250 -1.2797
O 1.1159 -2.9881 -0.4075
C -1.5268 -0.6567 -1.2510
H -0.6245 1.0876 -2.7834
C -1.7022 0.3200 2.2813
C 1.0579 -1.9310 -0.9750
H 1.1135 -1.0016 1.8551
H 0.7828 1.5381 -2.0948
H -0.3987 -1.5950 1.2049
H 1.0133 -0.9205 -2.5807
C -0.3100 0.2160 -0.9499
N 0.1558 0.7556 -2.2312
N 1.1554 2.0846 2.9612
H -2.3945 -0.2599 1.6730
H -1.8878 -1.1631 -0.3590
H -1.2940 -1.4123 -1.9995
H -2.3384 -0.0336 -1.6299
H -1.4976 -0.2339 3.1960
H 2.0723 1.1205 0.2342
H 2.9056 -0.4255 0.2665
C -0.6540 1.2581 0.1282
C -0.4083 0.5623 1.5002
H -0.0042 2.1263 0.0230
C 0.8260 -0.6026 -0.2720
H -2.1767 1.2632 2.5471
C 2.1603 0.1591 -0.2708
O 1.2282 -1.8364 -2.3039
H -1.6832 1.6078 0.0410
C 0.3135 -0.7731 1.1550
C 0.4671 1.4092 2.3216

Vibrational wavenumbers, cm⁻¹: 72, 85, 120, 151, 175, 204, 227, 245, 254, 269, 284, 290, 321, 341, 358, 381, 392, 402, 430, 467, 522, 544, 594, 617, 663, 726, 768, 778, 839, 866, 897, 906, 910, 948, 965, 972, 989, 997, 1031, 1079, 1117, 1128, 1166, 1182, 1199, 1212, 1244, 1260, 1283, 1302, 1346, 1354, 1368, 1417, 1420, 1425, 1453, 1488, 1497, 1501, 1505, 1508, 1510, 1517, 1523, 1657, 1828, 2281, 3042, 3045, 3047, 3057, 3082, 3106, 3118, 3125, 3129, 3130, 3131, 3133, 3146, 3442, 3503, 3587
Zero-point energy: 161.0 kcal/mol
Entropy at 298.15 K (vibrations below 60 cm^-1 counted as 60): 479.3 J/(mol K)
Rotational constants (GHz): 1.101, 0.544, 0.514

**C[C@@]1(C#N)C[C@@](C)(N)[C@@](C)(C(=O)O)C1, C10H16N2O2**

30
C[C@@]1(C#N)C[C@@](C)(N)[C@@](C)(C(=O)O)C1
H -0.3499 2.7071 -1.0638
C -0.6667 1.4266 0.6214
H -0.5692 -1.1899 1.9032
C 0.7224 -0.5746 0.2629
C 0.7936 0.9032 0.6814
H 0.3614 -2.5145 1.1950
C -0.4033 -0.5774 -0.8057
H -1.4037 -2.4388 -0.2603
C 2.0429 -1.0607 -0.2874
H 1.3867 1.4641 -0.0372
H -2.0924 -0.2299 0.4979
H -0.1267 3.5234 0.4944
C -1.2194 1.5368 1.9782
H -1.7581 3.1667 -0.0833
H -0.6441 0.2775 -2.6400
C -0.7331 2.8003 -0.0496
H -1.7812 -1.8314 -1.8693
H 0.7792 -0.4902 -2.4656
O 2.1995 -1.7550 -1.2614
H -0.2138 -2.5906 -1.5647
H 1.2398 1.0272 1.6655
N -1.6583 1.6160 3.0464
N 0.1179 0.1147 -1.9929
C -0.9814 -1.9481 -1.1365
H 1.1523 -1.3304 2.2410
C 0.3933 -1.4622 1.4723
H 3.8722 -1.0437 0.0785
H -2.0896 0.7935 -0.9282
O 3.0792 -0.6621 0.4764
C -1.4496 0.3424 -0.1689

Vibrational wavenumbers, cm⁻¹: 52, 60, 112, 137, 174, 205, 229, 244, 249, 277, 284, 291, 327, 340, 357, 367, 386, 397, 410, 477, 517, 533, 593, 609, 612, 659, 706, 771, 800, 845, 894, 908, 923, 938, 958, 972, 982, 992, 1061, 1098, 1113, 1121, 1154, 1176, 1205, 1221, 1223, 1258, 1294, 1308, 1338, 1357, 1363, 1387, 1410, 1411, 1419, 1484, 1495, 1497, 1505, 1508, 1509, 1510, 1524, 1653, 1799, 2278, 3035, 3042, 3048, 3060, 3083, 3106, 3112, 3124, 3130, 3131, 3134, 3136, 3139, 3488, 3572, 3765
Zero-point energy: 160.6 kcal/mol
Entropy at 298.15 K (vibrations below 60 cm^-1 counted as 60): 486.9 J/(mol K)
Rotational constants (GHz): 1.057, 0.561, 0.505

**COC(=O)[C@@H]1C[N@@]1B(O)O, C4H8BNO4**

18
COC(=O)[C@@H]1C[N@@]1B(O)O
H 3.8127 0.4041 -0.0456
O 3.6511 -0.4824 -0.3686
H -3.6664 1.2193 0.0857
H 0.8647 1.8329 1.1858
H 2.6774 -2.4800 -1.3005
N 1.3115 0.1811 -0.1047
H 1.5976 0.3751 2.0432
C -1.1512 0.5179 -0.0537
B 2.3166 -0.7676 -0.4780
O -1.1771 1.6060 -0.5642
H -0.0838 -1.1209 0.9347
H -3.3430 0.4761 -1.4890
C 0.0610 -0.1264 0.5353
O 1.9283 -1.9642 -0.9999
H -4.2058 -0.4545 -0.2313
O -2.2244 -0.2738 0.0896
C -3.4387 0.2864 -0.4232
C 1.0696 0.7709 1.1843

Vibrational wavenumbers, cm⁻¹: 36, 65, 80, 119, 152, 184, 214, 269, 328, 386, 428, 482, 518, 547, 674, 684, 698, 809, 867, 952, 962, 1010, 1032, 1047, 1069, 1105, 1140, 1166, 1187, 1216, 1234, 1278, 1415, 1431, 1478, 1497, 1500, 1508, 1533, 1809, 3066, 3109, 3148, 3178, 3181, 3210, 3883, 3888
Zero-point energy: 86.9 kcal/mol
Entropy at 298.15 K (vibrations below 60 cm^-1 counted as 60): 428.4 J/(mol K)
Rotational constants (GHz): 3.140, 0.662, 0.600